Calculated electron affinities of radicals (gas phase, 298.15 K, from a machine-learned potential, ±2 kJ/mol)

radical: anion, electron affinity (kJ/mol)
- [O]C(=O)OCC(F)(F)F: O=C([O-])OCC(F)(F)F, 405.7